**Conformers, calculated (isolated molecules, atoms numbered as in the SMILES, hydrogens last, from a machine-learned potential, ±0.1 kcal/mol)**

**CCO[C@]12CCN[C@@H]1c1[nH]c(S(C)(=O)=O)nc1NCO2**

conformer: shape | ΔE (kcal/mol)
1: C1-C2-O3-C4 171°; C2-O3-C4-C5 -81°; N10-C11-S12-C13 -120° | 0.00
2: C1-C2-O3-C4 -164°; C2-O3-C4-C5 -61°; N10-C11-S12-C13 118° | 0.21
3: C1-C2-O3-C4 173°; C2-O3-C4-C5 -80°; N10-C11-S12-C13 119° | 0.26
4: C1-C2-O3-C4 173°; C2-O3-C4-C5 -80°; N10-C11-S12-C13 -120° | 2.61

**O=S(=O)(Nc1cc(B(O)O)ncc1O)c1cn[nH]n1**

1: O1-S2-N4-C5 -57°; S2-N4-C5-C6 27°; C6-C7-B8-O9 -2°; C7-B8-O9-H22 180°; C7-B8-O10-H23 0°; hydrogen bond O10-H···N11 2.25 Å | 0.00
2: O1-S2-N4-C5 -169°; S2-N4-C5-C6 -27°; C6-C7-B8-O9 -179°; C7-B8-O9-H22 0°; C7-B8-O10-H23 180°; hydrogen bond O9-H···N11 2.24 Å | 0.02
3: O1-S2-N4-C5 -53°; S2-N4-C5-C6 21°; C6-C7-B8-O9 180°; C7-B8-O9-H22 0°; C7-B8-O10-H23 179°; hydrogen bond O9-H···N11 2.24 Å | 0.85
4: O1-S2-N4-C5 175°; S2-N4-C5-C6 15°; C6-C7-B8-O9 179°; C7-B8-O9-H22 0°; C7-B8-O10-H23 0°; hydrogen bond O9-H···N11 2.21 Å | 3.09
5: O1-S2-N4-C5 -169°; S2-N4-C5-C6 -31°; C6-C7-B8-O9 3°; C7-B8-O9-H22 -179°; C7-B8-O10-H23 180° | 8.14